**Enthalpies of isomers, calculated (gas phase, 298.15 K, machine-learned potential, ±0.011 eV)**

C15H26O:

| isomer | ΔH relative to the lowest isomer listed (eV) |
| --- | --- |
| C[C@@H](C1CC1)[C@@]12CCC[C@@H]1[C@@H](CCO)CC2 | 0.000 |
| C[C@@H](C1CC1)[C@]12CCC[C@@H]1[C@@H](CCO)CC2 | 0.647 |
| C[C@@H](C1CC1)[C@@]12CCC[C@H]1[C@H](CCO)CC2 | 0.680 |
| C[C@@H](C1CC1)[C@]12CCC[C@@H]1[C@H](CCO)CC2 | 0.816 |

C12H18N4O:

| isomer | ΔH relative to the lowest isomer listed (eV) |
| --- | --- |
| O=C(N[C@@]12CCCC[C@@H]1CCC2)c1cnn[nH]1 | 0.000 |
| O=C(N[C@@]12CCCC[C@H]1CCC2)c1cnn[nH]1 | 0.010 |